Vibrations, calculated (isolated molecules, harmonic)

**COc1c[nH]nc1S(=O)(=O)N[C@@](C)(c1cc[nH]c1)[N+](=O)[O-], C10H13N5O5S**

Frequencies (harmonic, cm-1): 21, 36, 46, 50, 84, 100, 111, 122, 140, 146, 176, 184, 208, 243, 262, 296, 304, 307, 323, 341, 364, 382, 422, 461, 502, 505, 530, 551, 565, 571, 634, 641, 642, 668, 680, 698, 711, 724, 734, 794, 813, 816, 858, 870, 874, 907, 942, 952, 1007, 1036, 1074, 1080, 1096, 1106, 1142, 1158, 1162, 1184, 1200, 1224, 1247, 1255, 1292, 1329, 1340, 1380, 1383, 1410, 1419, 1421, 1428, 1467, 1476, 1479, 1492, 1500, 1507, 1515, 1518, 1531, 1604, 1611, 1612, 3035, 3077, 3125, 3164, 3169, 3177, 3255, 3277, 3280, 3281, 3545, 3674, 3692
Zero-point energy: 668 kJ/mol
Entropy at 298.15 K (vibrations below 60 cm^-1 counted as 60): 600.9 J/(mol K)
Rotational constants (GHz): 0.547, 0.215, 0.196

**COc1c[nH]nn1, C3H5N3O**

Frequencies (harmonic, cm-1): 86, 188, 251, 342, 499, 585, 680, 690, 715, 755, 982, 1014, 1062, 1096, 1135, 1188, 1214, 1264, 1352, 1366, 1474, 1497, 1511, 1523, 1630, 3053, 3130, 3171, 3306, 3671
Zero-point energy: 242 kJ/mol
Entropy at 298.15 K (vibrations below 60 cm^-1 counted as 60): 327.8 J/(mol K)
Rotational constants (GHz): 7.985, 2.159, 1.718

**COc1cc(B(O)O)c([C@@H](C)N)cc1F, C9H13BFNO3**

Frequencies (harmonic, cm-1): 46, 52, 81, 98, 116, 138, 173, 193, 225, 247, 263, 273, 288, 309, 324, 333, 418, 444, 464, 486, 511, 528, 533, 585, 623, 651, 675, 709, 731, 758, 821, 876, 877, 922, 930, 992, 1014, 1037, 1045, 1081, 1094, 1139, 1175, 1182, 1215, 1226, 1258, 1271, 1304, 1324, 1370, 1391, 1392, 1408, 1413, 1445, 1485, 1499, 1502, 1507, 1516, 1559, 1625, 1652, 1658, 3020, 3034, 3044, 3088, 3110, 3143, 3161, 3185, 3212, 3494, 3582, 3844, 3886
Zero-point energy: 588 kJ/mol
Entropy at 298.15 K (vibrations below 60 cm^-1 counted as 60): 513.2 J/(mol K)
Rotational constants (GHz): 0.740, 0.462, 0.305

**COc1cc(B(O)O/C=C/c2cccnc2)cc(S(C)(=O)=O)c1, C15H16BNO5S**

Frequencies (harmonic, cm-1): 12, 19, 29, 32, 36, 72, 80, 97, 100, 112, 145, 169, 196, 210, 212, 220, 263, 265, 287, 304, 316, 318, 330, 397, 403, 427, 452, 455, 496, 518, 519, 536, 543, 592, 601, 618, 638, 676, 680, 713, 720, 771, 810, 833, 860, 880, 889, 896, 918, 940, 941, 954, 969, 975, 979, 998, 1000, 1006, 1041, 1062, 1093, 1107, 1136, 1143, 1164, 1182, 1187, 1212, 1218, 1245, 1273, 1278, 1293, 1317, 1349, 1352, 1357, 1374, 1377, 1381, 1408, 1450, 1458, 1460, 1463, 1481, 1494, 1508, 1517, 1519, 1613, 1621, 1637, 1649, 1714, 3027, 3060, 3098, 3156, 3166, 3166, 3174, 3176, 3177, 3177, 3186, 3201, 3204, 3208, 3224, 3888
Zero-point energy: 783 kJ/mol
Entropy at 298.15 K (vibrations below 60 cm^-1 counted as 60): 656.7 J/(mol K)
Rotational constants (GHz): 0.541, 0.075, 0.067

**COc1cc(Br)cc(Cl)c1Cc1nnno1, C9H7BrClN3O2**

Frequencies (harmonic, cm-1): 14, 36, 36, 72, 125, 145, 152, 195, 204, 214, 242, 279, 316, 326, 360, 386, 445, 533, 554, 579, 594, 670, 672, 702, 706, 751, 802, 850, 851, 864, 889, 964, 973, 1045, 1089, 1090, 1126, 1183, 1201, 1209, 1224, 1246, 1282, 1294, 1342, 1414, 1432, 1438, 1466, 1483, 1508, 1508, 1519, 1588, 1618, 1636, 3034, 3077, 3108, 3126, 3170, 3231, 3239
Zero-point energy: 409 kJ/mol
Entropy at 298.15 K (vibrations below 60 cm^-1 counted as 60): 516.5 J/(mol K)
Rotational constants (GHz): 0.617, 0.197, 0.167

**COc1cc(C#CBr)cc2c(CO)ccnc12, C13H10BrNO2**

Frequencies (harmonic, cm-1): 37, 44, 56, 99, 120, 150, 173, 198, 202, 207, 235, 267, 276, 298, 314, 328, 351, 403, 463, 485, 504, 524, 565, 589, 635, 654, 666, 699, 779, 813, 856, 861, 864, 880, 910, 981, 1000, 1006, 1067, 1092, 1115, 1182, 1190, 1211, 1223, 1234, 1240, 1270, 1301, 1324, 1393, 1401, 1411, 1418, 1449, 1484, 1486, 1502, 1508, 1516, 1543, 1616, 1641, 1658, 2260, 3022, 3023, 3085, 3092, 3163, 3164, 3210, 3211, 3229, 3840
Zero-point energy: 528 kJ/mol
Entropy at 298.15 K (vibrations below 60 cm^-1 counted as 60): 533.6 J/(mol K)
Rotational constants (GHz): 0.498, 0.156, 0.119